**Bond lengths and angles (calculated, isolated molecules, atoms numbered as in the SMILES, hydrogens last)**

CS(=O)(=O)[C@H](O)C[SiH3]

{"bond": "C1-S2", "length_angstrom": 1.764}
{"bond": "S2=O3", "length_angstrom": 1.434}
{"bond": "S2=O4", "length_angstrom": 1.439}
{"bond": "S2-C5", "length_angstrom": 1.806}
{"bond": "C5-O6", "length_angstrom": 1.404}
{"bond": "C5-C7", "length_angstrom": 1.518}
{"bond": "C7-Si8", "length_angstrom": 1.880}
{"bond": "C1-H9", "length_angstrom": 1.086}
{"bond": "C1-H10", "length_angstrom": 1.087}
{"bond": "C1-H11", "length_angstrom": 1.086}
{"bond": "C5-H12", "length_angstrom": 1.090}
{"bond": "O6-H13", "length_angstrom": 0.965}
{"bond": "C7-H14", "length_angstrom": 1.091}
{"bond": "C7-H15", "length_angstrom": 1.094}
{"bond": "Si8-H16", "length_angstrom": 1.473}
{"bond": "Si8-H17", "length_angstrom": 1.475}
{"bond": "Si8-H18", "length_angstrom": 1.476}

{"angle": "C1-S2-O3", "value_degrees": 108.8}
{"angle": "C1-S2-O4", "value_degrees": 108.1}
{"angle": "C1-S2-C5", "value_degrees": 103.9}
{"angle": "O3-S2-O4", "value_degrees": 120.3}
{"angle": "O3-S2-C5", "value_degrees": 108.8}
{"angle": "O4-S2-C5", "value_degrees": 105.7}
{"angle": "S2-C5-O6", "value_degrees": 108.1}
{"angle": "S2-C5-C7", "value_degrees": 108.7}
{"angle": "O6-C5-C7", "value_degrees": 114.1}
{"angle": "C5-C7-Si8", "value_degrees": 111.8}

CS(=O)(=O)[C@H](O)Cc1ccc(C#N)cc1

{"bond": "C1-S2", "length_angstrom": 1.764}
{"bond": "S2=O3", "length_angstrom": 1.436}
{"bond": "S2=O4", "length_angstrom": 1.437}
{"bond": "S2-C5", "length_angstrom": 1.811}
{"bond": "C5-O6", "length_angstrom": 1.397}
{"bond": "C5-C7", "length_angstrom": 1.531}
{"bond": "C7-C8", "length_angstrom": 1.504}
{"bond": "C8:C9", "length_angstrom": 1.396}
{"bond": "C9:C10", "length_angstrom": 1.388}
{"bond": "C10:C11", "length_angstrom": 1.395}
{"bond": "C11-C12", "length_angstrom": 1.434}
{"bond": "C12#N13", "length_angstrom": 1.158}
{"bond": "C11:C14", "length_angstrom": 1.396}
{"bond": "C14:C15", "length_angstrom": 1.386}
{"bond": "C15:C8", "length_angstrom": 1.395}
{"bond": "C1-H16", "length_angstrom": 1.086}
{"bond": "C1-H17", "length_angstrom": 1.087}
{"bond": "C1-H18", "length_angstrom": 1.086}
{"bond": "C5-H19", "length_angstrom": 1.090}
{"bond": "O6-H20", "length_angstrom": 0.966}
{"bond": "C7-H21", "length_angstrom": 1.090}
{"bond": "C7-H22", "length_angstrom": 1.089}
{"bond": "C9-H23", "length_angstrom": 1.082}
{"bond": "C10-H24", "length_angstrom": 1.080}
{"bond": "C14-H25", "length_angstrom": 1.080}
{"bond": "C15-H26", "length_angstrom": 1.081}

{"angle": "C1-S2-O3", "value_degrees": 109.0}
{"angle": "C1-S2-O4", "value_degrees": 108.0}
{"angle": "C1-S2-C5", "value_degrees": 103.1}
{"angle": "O3-S2-O4", "value_degrees": 120.3}
{"angle": "O3-S2-C5", "value_degrees": 108.3}
{"angle": "O4-S2-C5", "value_degrees": 106.8}
{"angle": "S2-C5-O6", "value_degrees": 108.4}
{"angle": "S2-C5-C7", "value_degrees": 110.9}
{"angle": "O6-C5-C7", "value_degrees": 114.7}
{"angle": "C5-C7-C8", "value_degrees": 114.2}
{"angle": "C7-C8-C9", "value_degrees": 120.2}
{"angle": "C7-C8-C15", "value_degrees": 120.7}
{"angle": "C9-C8-C15", "value_degrees": 119.1}
{"angle": "C8-C9-C10", "value_degrees": 120.8}